**Computed bond dissociation enthalpies of OCCC=CCCl (isolated molecules, 298.15 K, machine-learned potential, ±0.4 kcal/mol)**

bond: radicals formed | bond dissociation enthalpy (kcal/mol)
C-O: [OH] + [CH2]CC=CCCl | 95.5
C-C: [CH2]O + [CH2]C=CCCl | 72.8
C-C: [CH2]CO + [CH]=CCCl | 103.0
C-C: [CH]=CCCO + [CH2]Cl | 99.8
C-Cl: [CH2]C=CCCO + [Cl] | 70.1
O-H: [O]CCC=CCCl + [H] | 106.1
C-H: O[CH]CC=CCCl + [H] | 95.8
C-H: OC[CH]C=CCCl + [H] | 87.6
C-H: OCC[C]=CCCl + [H] | 108.5
C-H: OCCC=[C]CCl + [H] | 110.1
C-H: OCCC=C[CH]Cl + [H] | 86.0